Bond dissociation enthalpies of CN(C)Cc1nnc[nH]1 (computed, isolated molecules, 298.15 K, ±0.02 eV)

| bond | radicals formed | bond dissociation enthalpy (eV) |
| --- | --- | --- |
| C-N | [CH3] + C[N]Cc1nnc[nH]1 | 3.420 |
| C-N | C[N]C + [CH2]c1nnc[nH]1 | 3.094 |
| C-C | [CH2]N(C)C + [c]1nnc[nH]1 | 4.561 |
| C-H | [CH2]N(C)Cc1nnc[nH]1 + [H] | 4.005 |
| C-H | CN(C)[CH]c1nnc[nH]1 + [H] | 3.802 |
| C-H | CN(C)Cc1nn[c][nH]1 + [H] | 5.129 |
| N-H | CN(C)CC1=NN=C[N]1 + [H] | 4.504 |